Bond dissociation enthalpies (computed, isolated molecules, 298.15 K, some bonds left out, from a machine-learned potential, ±2 kJ/mol)

C#CCCC(=S)c1ccc(C#N)cc1

| bond | radicals formed | bond dissociation enthalpy (kJ/mol) |
| --- | --- | --- |
| C-H | [C]#CCCC(=S)c1ccc(C#N)cc1 + hydrogen atom ([H]) | 558 |
| C-C | C#CCCC(=S)c1cc[c]cc1 + [C]#N | 557 |
| C-C | [C]#C + [CH2]CC(=S)c1ccc(C#N)cc1 | 522 |
| C-H | C#CCCC(=S)c1c[c]c(C#N)cc1 + hydrogen atom ([H]) | 479 |
| C-H | C#CCCC(=S)c1[c]cc(C#N)cc1 + hydrogen atom ([H]) | 477 |
| C-C | C#CCC[C]=S + N#Cc1cc[c]cc1 | 413 |
| C-H | C#C[CH]CC(=S)c1ccc(C#N)cc1 + hydrogen atom ([H]) | 370 |
| C-C | C#CC[CH2] + N#Cc1ccc([C]=S)cc1 | 341 |
| C-H | C#CC[CH]C(=S)c1ccc(C#N)cc1 + hydrogen atom ([H]) | 341 |
| C-C | C#C[CH2] + [CH2]C(=S)c1ccc(C#N)cc1 | 253 |

C=CCNC(S)C(=O)O

| bond | radicals formed | bond dissociation enthalpy (kJ/mol) |
| --- | --- | --- |
| C-H | [CH]=CCNC(S)C(=O)O + hydrogen atom ([H]) | 467 |
| C-O | C=CCNC(S)[C]=O + hydroxyl radical ([OH]) | 459 |
| C-H | C=[C]CNC(S)C(=O)O + hydrogen atom ([H]) | 457 |
| N-H | C=CC[N]C(S)C(=O)O + hydrogen atom ([H]) | 411 |
| C-C | vinyl radical ([CH]=C) + [CH2]NC(S)C(=O)O | 401 |
| S-H | C=CCNC([S])C(=O)O + hydrogen atom ([H]) | 372 |
| C-C | C=CCN[CH]S + O=[C]O | 339 |
| C-H | C=C[CH]NC(S)C(=O)O + hydrogen atom ([H]) | 329 |
| C-H | C=CCN[C](S)C(=O)O + hydrogen atom ([H]) | 328 |
| C-N | allyl radical ([CH2]C=C) + [NH]C(S)C(=O)O | 291 |
| C-N | C=CC[NH] + O=C(O)[CH]S | 290 |
| C-S | C=CCN[CH]C(=O)O + sulfanyl radical ([SH]) | 227 |

CCC1(F)SC1(Cl)OC(F)F

| bond | radicals formed | bond dissociation enthalpy (kJ/mol) |
| --- | --- | --- |
| C-F | CCC1(F)SC1(Cl)O[CH]F + fluorine atom ([F]) | 518 |
| C-F | CC[C]1SC1(Cl)OC(F)F + fluorine atom ([F]) | 459 |
| C-H | CCC1(F)SC1(Cl)O[C](F)F + hydrogen atom ([H]) | 437 |
| C-H | [CH2]CC1(F)SC1(Cl)OC(F)F + hydrogen atom ([H]) | 429 |
| C-H | C[CH]C1(F)SC1(Cl)OC(F)F + hydrogen atom ([H]) | 408 |
| C-C | ethyl radical ([CH2]C) + F[C]1SC1(Cl)OC(F)F | 402 |
| C-O | CCC1(F)S[C]1Cl + [O]C(F)F | 367 |
| C-Cl | CCC1(F)S[C]1OC(F)F + chlorine atom ([Cl]) | 332 |

O=C(O)CC(=O)C1CO1

| bond | radicals formed | bond dissociation enthalpy (kJ/mol) |
| --- | --- | --- |
| O-H | [O]C(=O)CC(=O)C1CO1 + hydrogen atom ([H]) | 463 |
| C-O | O=[C]CC(=O)C1CO1 + hydroxyl radical ([OH]) | 456 |
| C-H | O=C(O)CC(=O)C1[CH]O1 + hydrogen atom ([H]) | 435 |
| C-H | O=C(O)CC(=O)[C]1CO1 + hydrogen atom ([H]) | 406 |
| C-H | O=C(O)[CH]C(=O)C1CO1 + hydrogen atom ([H]) | 381 |
| C-C | O=[C]CC(=O)O + [CH]1CO1 | 375 |
| C-C | O=[C]O + [CH2]C(=O)C1CO1 | 352 |
| C-C | [CH2]C(=O)O + O=[C]C1CO1 | 334 |

C1Cc2nn[nH]c2CS1

| bond | radicals formed | bond dissociation enthalpy (kJ/mol) |
| --- | --- | --- |
| N-H | C1CC2=C(CS1)[N]N=N2 + hydrogen atom ([H]) | 426 |
| C-H | [CH]1Cc2nn[nH]c2CS1 + hydrogen atom ([H]) | 394 |
| C-H | [CH]1CSCc2[nH]nnc21 + hydrogen atom ([H]) | 380 |
| C-H | [CH]1SCCc2nn[nH]c21 + hydrogen atom ([H]) | 344 |

CC(=O)OC(=O)CC(=O)C(C)=O

| bond | radicals formed | bond dissociation enthalpy (kJ/mol) |
| --- | --- | --- |
| C-H | [CH2]C(=O)OC(=O)CC(=O)C(C)=O + hydrogen atom ([H]) | 412 |
| C-H | [CH2]C(=O)C(=O)CC(=O)OC(C)=O + hydrogen atom ([H]) | 398 |
| C-H | CC(=O)OC(=O)[CH]C(=O)C(C)=O + hydrogen atom ([H]) | 388 |
| C-C | methyl radical ([CH3]) + CC(=O)C(=O)CC(=O)O[C]=O | 386 |
| C-O | acetyl radical (C[C]=O) + CC(=O)C(=O)CC([O])=O | 384 |
| C-O | CC([O])=O + CC(=O)C(=O)C[C]=O | 377 |
| C-C | CC(=O)OC(=O)CC(=O)[C]=O + methyl radical ([CH3]) | 361 |
| C-C | CC(=O)O[C]=O + [CH2]C(=O)C(C)=O | 341 |
| C-C | [CH2]C(=O)OC(C)=O + CC(=O)[C]=O | 328 |
| C-C | CC(=O)OC(=O)C[C]=O + acetyl radical (C[C]=O) | 311 |

COC(=O)CC(=O)C=CCC(C)C

| bond | radicals formed | bond dissociation enthalpy (kJ/mol) |
| --- | --- | --- |
| C-H | COC(=O)CC(=O)[C]=CCC(C)C + hydrogen atom ([H]) | 463 |
| C-H | COC(=O)CC(=O)C=[C]CC(C)C + hydrogen atom ([H]) | 448 |
| C-C | [CH]=CC(=O)CC(=O)OC + [CH2]C(C)C | 430 |
| C-H | [CH2]C(C)CC=CC(=O)CC(=O)OC + hydrogen atom ([H]) | 426 |
| C-O | methoxy radical (C[O]) + CC(C)CC=CC(=O)C[C]=O | 421 |
| C-H | [CH2]OC(=O)CC(=O)C=CCC(C)C + hydrogen atom ([H]) | 417 |
| C-C | COC(=O)C[C]=O + [CH]=CCC(C)C | 413 |
| C-H | COC(=O)CC(=O)C=CC[C](C)C + hydrogen atom ([H]) | 408 |
| C-H | COC(=O)[CH]C(=O)C=CCC(C)C + hydrogen atom ([H]) | 403 |
| C-C | C[CH]CC=CC(=O)CC(=O)OC + methyl radical ([CH3]) | 373 |
| C-O | methyl radical ([CH3]) + CC(C)CC=CC(=O)CC([O])=O | 370 |
| C-C | CO[C]=O + [CH2]C(=O)C=CCC(C)C | 365 |
| C-H | COC(=O)CC(=O)C=C[CH]C(C)C + hydrogen atom ([H]) | 351 |
| C-C | [CH2]C(=O)OC + CC(C)CC=C[C]=O | 328 |
| C-C | [CH2]C=CC(=O)CC(=O)OC + isopropyl radical (C[CH]C) | 302 |